# Geometry of CS[C@H]1CSC[C@H]2C[C@H](Sc3nncs3)[C@H](CCO)CC[C@@H]21, C15H24N2OS4 (calculated, isolated molecules, Å, at the energy minimum)

Rotational constants (GHz): 0.310, 0.117, 0.107

46
CS[C@H]1CSC[C@H]2C[C@H](Sc3nncs3)[C@H](CCO)CC[C@@H]21
C 0.91 3.96 0.04
S 1.54 3.71 -1.63
C 2.24 2.03 -1.53
C 3.54 2.09 -0.74
S 4.48 0.55 -0.77
C 3.17 -0.53 -0.18
C 1.92 -0.44 -1.05
C 0.95 -1.58 -0.72
C -0.05 -1.27 0.41
S -0.26 -2.82 1.35
C -1.06 -2.22 2.78
N -1.26 -0.96 3.06
N -1.89 -0.79 4.27
C -2.14 -1.92 4.86
S -1.64 -3.31 3.98
C -1.39 -0.72 -0.10
C -2.06 -1.63 -1.13
C -3.58 -1.53 -1.09
O -4.13 -2.09 0.10
C -1.25 0.71 -0.62
C -0.12 0.98 -1.62
C 1.28 0.96 -0.97
H 0.07 3.30 0.26
H 0.57 4.99 0.08
H 1.69 3.83 0.79
H 2.46 1.79 -2.57
H 3.34 2.37 0.29
H 4.20 2.85 -1.17
H 3.58 -1.54 -0.22
H 2.93 -0.30 0.86
H 2.24 -0.59 -2.09
H 1.55 -2.46 -0.45
H 0.39 -1.86 -1.61
H 0.38 -0.57 1.13
H -2.63 -1.98 5.81
H -2.03 -0.66 0.78
H -1.73 -1.38 -2.14
H -1.80 -2.68 -0.95
H -3.90 -0.49 -1.21
H -4.01 -2.10 -1.90
H -3.88 -1.54 0.84
H -1.11 1.38 0.24
H -2.20 1.00 -1.07
H -0.15 0.27 -2.45
H -0.29 1.96 -2.05
H 1.15 1.20 0.10